Calculated isomers (gas phase, 298.15 K, machine-learned potential, ±0.3 kcal/mol)

C13H14N4O6S:

| isomer | ΔH relative to the lowest isomer listed (kcal/mol) |
| --- | --- |
| CO[C@H](O)[C@@](O)(SC)c1c(/N=C/c2cnoc2)ncnc1C(=O)O | 0.0 |
| CO[C@H](O)[C@](O)(SC)c1c(/N=C/c2cnoc2)ncnc1C(=O)O | 2.4 |
| CO[C@H](O)[C@@](O)(SC)c1c(/N=C\c2cnoc2)ncnc1C(=O)O | 2.8 |
| CO[C@H](O)[C@](O)(SC)c1c(/N=C\c2cnoc2)ncnc1C(=O)O | 6.4 |

C17H30ClFNOP:

| isomer | ΔH relative to the lowest isomer listed (kcal/mol) |
| --- | --- |
| CC[C@H]1CC[C@H](CO[C@@H]2[C@@H](F)[C@H]3C[C@H]3[C@H]2[P@@](C)CCl)CNC1 | 0.0 |
| CC[C@H]1CC[C@H](CO[C@H]2[C@H](F)[C@H]3C[C@H]3[C@H]2[P@@](C)CCl)CNC1 | 2.6 |
| CC[C@H]1CC[C@H](CO[C@@H]2[C@@H](F)[C@H]3C[C@H]3[C@@H]2[P@](C)CCl)CNC1 | 2.8 |
| CC[C@H]1CC[C@H](CO[C@H]2[C@@H](F)[C@@H]3C[C@@H]3[C@@H]2[P@@](C)CCl)CNC1 | 4.1 |

C13H19FN2O2:

| isomer | ΔH relative to the lowest isomer listed (kcal/mol) |
| --- | --- |
| CC[C@H]1[C@H](OC)[C@@H](OCc2ncccn2)C[C@H]1F | 0.0 |
| CC[C@H]1[C@H](OC)[C@H](OCc2ncccn2)C[C@H]1F | 1.2 |
| CC[C@H]1[C@@H](OC)[C@H](OCc2ncccn2)C[C@@H]1F | 1.3 |
| CC[C@H]1[C@H](OC)[C@H](OCc2ncccn2)C[C@@H]1F | 3.0 |

C9H9FO:

| isomer | ΔH relative to the lowest isomer listed (kcal/mol) |
| --- | --- |
| C/C(O)=C/c1ccc(F)cc1 | 0.0 |
| C/C(O)=C\c1ccc(F)cc1 | 1.9 |